## Reaction thermochemistry, computed (isolated molecules, 298.15 K, ±0.02 to 0.04 eV)

reaction	reaction enthalpy (eV)	Gibbs energy of reaction (eV)	log10 K
ClC1CCCC(Br)C1 + N -> NC1CCCC(Cl)C1 + Br	0.216	0.236	-4.0
ClC1CCCC(Br)C1 + ClCl -> ClC1CC(Cl)CC(Br)C1 + Cl	-1.316	-1.295	21.9
ClC1CCCC(Br)C1 + ClCl -> ClC1CCCC(Br)C1Cl + Cl	-1.225	-1.189	20.1
ClC1CCCC(Br)C1 -> BrC1C=CCCC1 + Cl	0.689	0.206	-3.5
COC1CC(SC)CCC1c1ccccc1 + OO -> COC1CC(S(C)=O)CCC1c1ccccc1 + O	-2.286	-2.212	37.4
COC1CC(SC)CCC1c1ccccc1 + O[N+](=O)[O-] -> COC1CC(SC)CCC1c1cccc([N+](=O)[O-])c1 + O	-1.370	-1.303	22.0
COC1CC(SC)CCC1c1ccccc1 + O[N+](=O)[O-] -> COC1CC(SC)CCC1c1ccccc1[N+](=O)[O-] + O	-1.243	-1.164	19.7
COC1CC(SC)CCC1c1ccccc1 + ClCl -> COC1CC(SC)CCC1c1cccc(Cl)c1 + Cl	-1.295	-1.262	21.3
CC(F)c1ccc(F)cc1 + O[N+](=O)[O-] -> CC(F)c1ccc(F)c([N+](=O)[O-])c1 + O	-0.994	-0.934	15.8
CC(F)c1ccc(F)cc1 + ClCl -> CC(F)c1ccc(F)cc1Cl + Cl	-1.258	-1.227	20.7
CC(F)c1ccc(F)cc1 + C -> CCF + Cc1ccc(F)cc1	0.220	0.099	-1.7
CC(F)c1ccc(F)cc1 + O[N+](=O)[O-] -> CC(F)c1ccc(F)cc1[N+](=O)[O-] + O	-1.165	-1.082	18.3
C=CCC(Br)OC + Cl -> C=CCC(Cl)OC + Br	0.071	0.071	-1.2
C=CCC(Br)OC + N -> C=CCC(N)OC + Br	0.109	0.135	-2.3
C=CCC(Br)OC + O -> COC(Br)CCCO	-0.396	0.113	-1.9
C=CCC(Br)OC + [H][H] -> CCCC(Br)OC	-1.318	-0.945	16.0